Proton affinities, computed (isolated molecules, 298.15 K, ±0.03 eV)

**CSc1cc(Br)cc(S(C)(=O)=O)n1**

| ion formed | atom | proton affinity (eV) |
| --- | --- | --- |
| CSc1cc(Br)cc(S(C)(=O)=O)[nH+]1 | N | 9.330 |
| CSc1cc(Br)cc(S(C)(=O)=[OH+])n1 | O | 8.672 |
| C[SH+]c1cc(Br)cc(S(C)(=O)=O)n1 | S | 8.208 |

**c1ccc(CC2CC2Oc2ccccc2)cc1**

| ion formed | atom | proton affinity (eV) |
| --- | --- | --- |
| c1ccc(CC2CC2[OH+]c2ccccc2)cc1 | O | 8.608 |